C60 fullerenes with a closed shell (from a machine-learned potential, ±4 kcal/mol), computed

C60 no. 566: pairs of pentagons that share an edge 8; roundness (shortest over longest axis) 0.69; energy above the lowest C60 cage with a closed shell 186.6 kcal/mol. C60 no. 1672: pairs of pentagons that share an edge 7; roundness (shortest over longest axis) 0.75; energy above the lowest C60 cage with a closed shell 168.0 kcal/mol. C60 no. 1304: pairs of pentagons that share an edge 6; roundness (shortest over longest axis) 0.75; energy above the lowest C60 cage with a closed shell 134.3 kcal/mol. C60 no. 794: pairs of pentagons that share an edge 8; roundness (shortest over longest axis) 0.66; energy above the lowest C60 cage with a closed shell 205.0 kcal/mol. C60 no. 1034: pairs of pentagons that share an edge 7; roundness (shortest over longest axis) 0.77; energy above the lowest C60 cage with a closed shell 157.9 kcal/mol. C60 no. 246: pairs of pentagons that share an edge 11; roundness (shortest over longest axis) 0.61; energy above the lowest C60 cage with a closed shell 235.2 kcal/mol. C60 no. 114: pairs of pentagons that share an edge 10; roundness (shortest over longest axis) 0.62; energy above the lowest C60 cage with a closed shell 245.3 kcal/mol. C60 no. 598: pairs of pentagons that share an edge 8; roundness (shortest over longest axis) 0.70; energy above the lowest C60 cage with a closed shell 183.3 kcal/mol. C60 no. 33: pairs of pentagons that share an edge 14; roundness (shortest over longest axis) 0.54; energy above the lowest C60 cage with a closed shell 316.3 kcal/mol. C60 no. 1159: pairs of pentagons that share an edge 7; roundness (shortest over longest axis) 0.70; energy above the lowest C60 cage with a closed shell 151.8 kcal/mol. C60 no. 749: pairs of pentagons that share an edge 8; roundness (shortest over longest axis) 0.76; energy above the lowest C60 cage with a closed shell 159.3 kcal/mol. C60 no. 1298: pairs of pentagons that share an edge 6; roundness (shortest over longest axis) 0.75; energy above the lowest C60 cage with a closed shell 141.3 kcal/mol.